Computed bond lengths and angles of CS/C=N/OC(C)=O (gas phase, atoms numbered as in the SMILES, hydrogens last)

bond: length (Å)
- C1-S2: 1.799
- S2-C3: 1.728
- C3=N4: 1.277
- N4-O5: 1.421
- O5-C6: 1.369
- C6-C7: 1.501
- C6=O8: 1.194
- C1-H9: 1.086
- C1-H10: 1.085
- C1-H11: 1.086
- C3-H12: 1.086
- C7-H13: 1.084
- C7-H14: 1.088
- C7-H15: 1.088

angle: value (degrees)
- C1-S2-C3: 100.0
- S2-C3-N4: 121.5
- C3-N4-O5: 108.0
- N4-O5-C6: 112.3
- O5-C6-C7: 108.5
- O5-C6-O8: 124.9
- C7-C6-O8: 126.6